Computed conformers of Fc1ccc(-c2ccc(C3CCC3)o2)cc1 (gas phase, atoms numbered as in the SMILES, hydrogens last, machine-learned potential, ±0.4 kJ/mol)

conformer	shape	relative energy (kJ/mol)
1	C4-C5-C6-C7 180°; C8-C9-C10-C11 -128°	0.0
2	C4-C5-C6-C7 -177°; C8-C9-C10-C11 -107°	2.8
3	C4-C5-C6-C7 10°; C8-C9-C10-C11 1°	2.9
4	C4-C5-C6-C7 -169°; C8-C9-C10-C11 -101°	2.9